Conformers, computed (gas phase, atoms numbered as in the SMILES, hydrogens last, ±0.1 kcal/mol):

CC(=O)c1ncco1

conformer: shape | relative energy (kcal/mol)
1: C1-C2-C4-N5 0° | 0.00
2: C1-C2-C4-N5 -180° | 2.58

CC(C)(C)c1coc(C(N)=O)n1

1: C1-C2-C5-C6 0°; O7-C8-C9-N10 -180°; C8-C9-N10-H23 -179° | 0.00
2: C1-C2-C5-C6 180°; O7-C8-C9-N10 -179°; C8-C9-N10-H23 -1° | 2.23
3: C1-C2-C5-C6 1°; O7-C8-C9-N10 0°; C8-C9-N10-H23 -179° | 3.05

CC(C)(C)c1coc(C=O)n1

1: C1-C2-C5-C6 0°; O7-C8-C9-O10 0° | 0.00
2: C1-C2-C5-C6 0°; O7-C8-C9-O10 180° | 1.96